Bonds broken and formed, computed (isolated molecules, 298.15 K, bond dissociation enthalpies in kJ/mol, machine-learned potential, ±2 kJ/mol):

CC(C)c1cncc(Br)c1 + CCl -> CC(C)(C)c1cncc(Br)c1 + Cl
Broken: C-H in CC(C)c1cncc(Br)c1 363.9, C-Cl in CCl 349.7
Formed: C-C in CC(C)(C)c1cncc(Br)c1 318.0, H-Cl in Cl 431.1
ΔH = 713.6 - 749.1 = -35.5 kJ/mol

CC(C)c1cncc(C#N)c1 + [H][H] -> C#N + CC(C)c1cccnc1
Broken: C-C in CC(C)c1cncc(C#N)c1 556.4, H-H in [H][H] 435.4
Formed: C-H in C#N 528.3, C-H in CC(C)c1cccnc1 472.0
ΔH = 991.8 - 1000.3 = -8.5 kJ/mol

CC(C)c1cncc(C(N)=O)c1 + N -> CC(C)N + NC(=O)c1cccnc1
Broken: C-C in CC(C)c1cncc(C(N)=O)c1 427.7, N-H in N 448.6
Formed: C-N in CC(C)N 359.6, C-H in NC(=O)c1cccnc1 474.6
ΔH = 876.3 - 834.2 = 42.1 kJ/mol

CC(C)c1cncc(Cc2ccccc2)c1 + S -> CC(C)c1cncc(S)c1 + Cc1ccccc1
Broken: C-C in CC(C)c1cncc(Cc2ccccc2)c1 382.1, S-H in S 380.5
Formed: C-S in CC(C)c1cncc(S)c1 367.3, C-H in Cc1ccccc1 374.7
ΔH = 762.6 - 742.0 = 20.6 kJ/mol